Calculated conformers (isolated molecules, atoms numbered as in the SMILES, hydrogens last, machine-learned potential, ±0.004 eV):

CC1(C)CC(/C=N/O)(CCC[C@@H]2S[C@@]2(O)/N=C\c2nnno2)C1:

conformer,shape,ΔE (eV)
1,C4-C5-C6-N7 -13°; C6-N7-O8-H33 180°; C4-C5-C9-C10 66°; C5-C9-C10-C11 -179°; C9-C10-C11-C12 178°,0.000
2,C4-C5-C6-N7 11°; C6-N7-O8-H33 -180°; C4-C5-C9-C10 -69°; C5-C9-C10-C11 171°; C9-C10-C11-C12 60°,0.019
3,C4-C5-C6-N7 125°; C6-N7-O8-H33 180°; C4-C5-C9-C10 177°; C5-C9-C10-C11 59°; C9-C10-C11-C12 -172°,0.044
4,C4-C5-C6-N7 -10°; C6-N7-O8-H33 179°; C4-C5-C9-C10 69°; C5-C9-C10-C11 -175°; C9-C10-C11-C12 -60°,0.109
5,C4-C5-C6-N7 16°; C6-N7-O8-H33 179°; C4-C5-C9-C10 -68°; C5-C9-C10-C11 -89°; C9-C10-C11-C12 -180°,0.166

CC1(C)CC(/C=N/O)(CCC[C@@H]2S[C@]2(O)/N=C\c2nnno2)C1:

conformer,shape,ΔE (eV)
1,C4-C5-C6-N7 117°; C6-N7-O8-H33 178°; C4-C5-C9-C10 -174°; C5-C9-C10-C11 82°; C9-C10-C11-C12 -171°,0.000
2,C4-C5-C6-N7 -12°; C6-N7-O8-H33 -179°; C4-C5-C9-C10 67°; C5-C9-C10-C11 -179°; C9-C10-C11-C12 60°; hydrogen bond O15-H···N19 1.91 Å,0.085
3,C4-C5-C6-N7 14°; C6-N7-O8-H33 -180°; C4-C5-C9-C10 49°; C5-C9-C10-C11 172°; C9-C10-C11-C12 62°,0.124
4,C4-C5-C6-N7 -59°; C6-N7-O8-H33 -178°; C4-C5-C9-C10 -165°; C5-C9-C10-C11 -71°; C9-C10-C11-C12 -55°,0.130

C[C@@H]1CCC[C@@H]2[C@@H](F)C[C@H](N)C[C@@]2(S(N)(=O)=O)CC1:

conformer,shape,ΔE (eV)
1,C9-C10-N11-H35 77°; C12-C13-S14-N15 33°; C13-S14-N15-H39 -83°; C5 on C6 equatorial; F8 on C7 equatorial; N11 on C10 axial; S14 on C13 axial; C18 on C13 equatorial; hydrogen bond N11-H···O17 2.10 Å; hydrogen bond N15-H···N11 2.23 Å,0.000
2,C9-C10-N11-H35 -41°; C12-C13-S14-N15 30°; C13-S14-N15-H39 73°; C5 on C6 equatorial; F8 on C7 equatorial; N11 on C10 axial; S14 on C13 axial; C18 on C13 equatorial; hydrogen bond N11-H···O17 2.11 Å; hydrogen bond N15-H···N11 2.11 Å,0.008
3,C9-C10-N11-H35 -179°; C12-C13-S14-N15 55°; C13-S14-N15-H39 -120°,0.123
4,C9-C10-N11-H35 -56°; C12-C13-S14-N15 168°; C13-S14-N15-H39 119°,0.133
5,C9-C10-N11-H35 -61°; C12-C13-S14-N15 154°; C13-S14-N15-H39 -113°; C5 on C6 equatorial; F8 on C7 equatorial; N11 on C10 axial; S14 on C13 axial; C18 on C13 equatorial; hydrogen bond N11-H···O16 2.17 Å,0.174

C[C@@H]1CCC[C@@H]2[C@H](F)C[C@@H](N)C[C@@]2(S(N)(=O)=O)CC1:

conformer,shape,ΔE (eV)
1,C9-C10-N11-H35 -174°; C12-C13-S14-N15 -51°; C13-S14-N15-H39 144°; C5 on C6 equatorial; F8 on C7 axial; N11 on C10 equatorial; S14 on C13 axial; C18 on C13 equatorial,0.000
2,C9-C10-N11-H35 -177°; C12-C13-S14-N15 -55°; C13-S14-N15-H39 142°,0.061
3,C9-C10-N11-H35 68°; C12-C13-S14-N15 -57°; C13-S14-N15-H39 -83°; C5 on C6 equatorial; F8 on C7 axial; N11 on C10 equatorial; S14 on C13 axial; C18 on C13 equatorial,0.083
4,C9-C10-N11-H35 -59°; C12-C13-S14-N15 68°; C13-S14-N15-H39 104°; C5 on C6 equatorial; F8 on C7 axial; N11 on C10 equatorial; S14 on C13 axial; C18 on C13 equatorial,0.083
5,C9-C10-N11-H35 -62°; C12-C13-S14-N15 -41°; C13-S14-N15-H39 141°; C5 on C6 equatorial; F8 on C7 axial; N11 on C10 equatorial; S14 on C13 axial; C18 on C13 equatorial,0.100

C[C@@H]1CCC[C@@H]2[C@H](F)C[C@@H](N)C[C@]2(S(N)(=O)=O)CC1:

conformer,shape,ΔE (eV)
1,C9-C10-N11-H35 -58°; C12-C13-S14-N15 73°; C13-S14-N15-H39 -69°; C5 on C6 axial; F8 on C7 equatorial; N11 on C10 axial; S14 on C13 axial; C18 on C13 equatorial; hydrogen bond N15-H···N11 1.99 Å,0.000
2,C9-C10-N11-H35 -68°; C12-C13-S14-N15 87°; C13-S14-N15-H39 -79°; C5 on C6 axial; F8 on C7 equatorial; N11 on C10 axial; S14 on C13 axial; C18 on C13 equatorial; hydrogen bond N15-H···N11 2.11 Å,0.024
3,C9-C10-N11-H35 -167°; C12-C13-S14-N15 174°; C13-S14-N15-H39 -124°; C5 on C6 axial; F8 on C7 equatorial; N11 on C10 axial; S14 on C13 axial; C18 on C13 equatorial; hydrogen bond N11-H···O17 2.01 Å,0.050
4,C9-C10-N11-H35 173°; C12-C13-S14-N15 88°; C13-S14-N15-H39 152°; C5 on C6 axial; F8 on C7 equatorial; N11 on C10 axial; S14 on C13 axial; C18 on C13 equatorial; hydrogen bond N15-H···N11 2.07 Å,0.097

CCc1nnn(C(F)F)n1:

conformer,shape,ΔE (eV)
1,C1-C2-C3-N4 86°; N5-N6-C7-F8 121°,0.000
2,C1-C2-C3-N4 71°; N5-N6-C7-F8 62°,0.039